Computed hydration of the carbonyl group with O by substituent (gas phase, 298.15 K, ±3 kJ/mol)

substituent: molecule; product; reaction enthalpy (kJ/mol)
- methylsulfonyl: CS(=O)(=O)CC(=O)Cc1ccc(N)cc1; CS(=O)(=O)CC(O)(O)Cc1ccc(N)cc1; -39
- carbamoyl: NC(=O)CC(=O)Cc1ccc(N)cc1; NC(=O)CC(O)(O)Cc1ccc(N)cc1; -36
- 2-thienyl: Nc1ccc(CC(=O)Cc2cccs2)cc1; Nc1ccc(CC(O)(O)Cc2cccs2)cc1; -31
- phenyl: Nc1ccc(CC(=O)Cc2ccccc2)cc1; Nc1ccc(CC(O)(O)Cc2ccccc2)cc1; -29
- 4-fluorophenyl: Nc1ccc(CC(=O)Cc2ccc(F)cc2)cc1; Nc1ccc(CC(O)(O)Cc2ccc(F)cc2)cc1; -29
- H: CC(=O)Cc1ccc(N)cc1; CC(O)(O)Cc1ccc(N)cc1; -29
- 4-pyridyl: Nc1ccc(CC(=O)Cc2ccncc2)cc1; Nc1ccc(CC(O)(O)Cc2ccncc2)cc1; -27